**Electron affinities of radicals (calculated, isolated molecules, 298.15 K, ±2 kJ/mol)**

radical,anion,electron affinity (kJ/mol)
[CH2]C(=O)Nc1ccc(SC)cc1C(=O)O,[CH2-]C(=O)Nc1ccc(SC)cc1C(=O)O,215.4
C#CCNC(=O)O[CH]C=O,C#CCNC(=O)O[CH-]C=O,231.2
N#Cc1ccc([O])cc1,N#Cc1ccc([O-])cc1,298.7
Cc1cccc([N]C(=O)C[N+](=O)[O-])c1,Cc1cccc([N-]C(=O)C[N+](=O)[O-])c1,315.5
C#CC[N]C(=O)OCC=O,C#CC[N-]C(=O)OCC=O,319.4
[C]#CCNC(=O)OCC=O,[C-]#CCNC(=O)OCC=O,340.8
CSc1ccc([N]C(C)=O)c(C(=O)O)c1,CSc1ccc([N-]C(C)=O)c(C(=O)O)c1,369.0
CSc1ccc(NC(C)=O)c(C([O])=O)c1,CSc1ccc(NC(C)=O)c(C(=O)[O-])c1,422.0